Geometry (calculated, isolated molecules, Å, at the energy minimum)

**C=C[C@H]1CC[C@@]2(CCO)CCN[C@H]([N+](=O)[O-])[C@H]12, C12H20N2O3**

37
C=C[C@H]1CC[C@@]2(CCO)CCN[C@H]([N+](=O)[O-])[C@H]12 C12H20N2O3
C -1.877 3.494 1.097
C -0.719 2.989 0.673
C -0.580 1.730 -0.121
C 0.288 1.893 -1.403
C 1.283 0.707 -1.432
C 0.694 -0.323 -0.457
C -0.459 -1.089 -1.143
C -0.055 -2.295 -1.969
O 0.860 -1.904 -2.986
C 1.704 -1.255 0.204
C 1.071 -1.960 1.397
N 0.557 -0.981 2.362
C -0.368 -0.021 1.885
N -1.795 -0.610 1.679
O -1.966 -1.798 1.904
O -2.670 0.170 1.345
C 0.187 0.640 0.630
H -2.812 2.997 0.878
H -1.914 4.407 1.673
H 0.209 3.502 0.916
H -1.574 1.375 -0.386
H 0.820 2.845 -1.384
H -0.347 1.906 -2.287
H 1.424 0.300 -2.429
H 2.258 1.027 -1.057
H -1.008 -0.401 -1.788
H -1.179 -1.467 -0.417
H -0.957 -2.724 -2.413
H 0.394 -3.061 -1.330
H 1.043 -2.668 -3.535
H 2.096 -1.989 -0.501
H 2.549 -0.657 0.555
H 1.821 -2.552 1.919
H 0.286 -2.645 1.060
H 0.216 -1.439 3.194
H -0.570 0.733 2.645
H 1.092 1.123 1.021

Rotational constants (GHz): 0.596, 0.450, 0.343

**C=C[C@H]1CC[C@]2(Cl)O[C@@H](/C=N/O)NC[C@@]12C(N)=O, C11H16ClN3O3**

34
C=C[C@H]1CC[C@]2(Cl)O[C@@H](/C=N/O)NC[C@@]12C(N)=O C11H16ClN3O3
C 1.153 3.633 1.611
C 0.633 2.917 0.615
C -0.448 1.899 0.820
C -1.668 2.122 -0.130
C -1.964 0.784 -0.830
C -0.612 0.101 -0.809
Cl 0.376 1.019 -2.110
O -0.586 -1.234 -1.122
C 0.661 -1.916 -0.651
C 1.000 -2.882 -1.731
N 0.820 -4.119 -1.501
O 1.177 -4.886 -2.609
N 1.742 -1.042 -0.383
C 1.464 0.032 0.585
C -0.028 0.413 0.570
C -0.694 -0.392 1.723
N -1.626 -1.336 1.446
O -0.366 -0.132 2.865
H 0.822 3.494 2.633
H 1.922 4.371 1.430
H 0.982 3.074 -0.399
H -0.757 1.975 1.860
H -1.417 2.879 -0.870
H -2.532 2.480 0.425
H -2.666 0.188 -0.250
H -2.349 0.897 -1.839
H 0.380 -2.452 0.254
H 1.372 -2.516 -2.684
H 1.009 -5.782 -2.308
H 2.084 -0.645 -1.246
H 2.073 0.889 0.310
H 1.754 -0.275 1.588
H -1.956 -1.877 2.226
H -1.755 -1.679 0.511

Rotational constants (GHz): 0.660, 0.277, 0.251

**C=C[C@H]1CC[C@]2(Cl)O[C@@H](/C=N\O)NC[C@]12C(N)=O, C11H16ClN3O3**

34
C=C[C@H]1CC[C@]2(Cl)O[C@@H](/C=N\O)NC[C@]12C(N)=O C11H16ClN3O3
C 0.755 -3.429 -1.299
C 1.273 -2.204 -1.216
C 0.900 -1.225 -0.153
C 2.080 -0.751 0.714
C 1.650 0.602 1.313
C 0.303 0.914 0.654
Cl 0.107 2.710 0.354
O -0.663 0.494 1.558
C -2.017 0.317 1.080
C -2.728 1.629 0.863
N -3.211 2.360 1.789
O -2.919 1.839 3.055
N -2.112 -0.494 -0.090
C -1.196 -0.085 -1.143
C 0.247 0.099 -0.658
C 1.052 0.616 -1.857
N 2.148 1.401 -1.642
O 0.768 0.221 -2.972
H 1.054 -4.116 -2.076
H 0.017 -3.775 -0.586
H 2.009 -1.885 -1.946
H 0.165 -1.696 0.502
H 2.961 -0.620 0.086
H 2.322 -1.488 1.476
H 1.486 0.563 2.387
H 2.379 1.383 1.117
H -2.498 -0.188 1.913
H -2.928 1.977 -0.140
H -3.361 2.461 3.636
H -1.974 -1.466 0.147
H -1.213 -0.820 -1.942
H -1.544 0.857 -1.571
H 2.554 1.762 -2.490
H 2.135 2.037 -0.864

Rotational constants (GHz): 0.638, 0.316, 0.281

**C=C[C@H]1CC[C@]2(NC(=O)[C@]34CCOC[C@]3(S)CO4)CCCCC[C@@H]12, C19H29NO3S**

53
C=C[C@H]1CC[C@]2(NC(=O)[C@]34CCOC[C@]3(S)CO4)CCCCC[C@@H]12 C19H29NO3S
C -4.648 1.188 1.468
C -3.389 1.106 1.037
C -2.990 1.020 -0.403
C -2.008 2.149 -0.780
C -1.082 1.535 -1.818
C -0.858 0.102 -1.317
N 0.028 0.116 -0.152
C 1.311 0.520 -0.155
O 1.905 0.908 -1.153
C 1.927 0.535 1.275
C 2.183 1.964 1.683
C 3.404 2.400 0.825
O 4.514 1.492 0.810
C 4.246 0.124 0.467
C 3.196 -0.310 1.466
S 3.900 -0.198 3.155
C 2.171 -1.447 1.610
O 1.184 -0.454 2.051
C -0.328 -0.787 -2.444
C -0.019 -2.235 -2.090
C -1.177 -3.037 -1.498
C -1.489 -2.676 -0.045
C -2.368 -1.438 0.187
C -2.268 -0.307 -0.840
H -4.881 1.276 2.519
H -5.477 1.170 0.772
H -2.583 1.139 1.764
H -3.900 1.116 -0.999
H -2.525 3.040 -1.132
H -1.432 2.435 0.103
H -1.583 1.479 -2.788
H -0.143 2.067 -1.953
H -0.297 -0.257 0.726
H 2.409 2.002 2.746
H 1.351 2.636 1.465
H 3.075 2.580 -0.195
H 3.816 3.319 1.236
H 3.884 0.046 -0.557
H 5.193 -0.396 0.584
H 4.742 0.807 2.890
H 1.866 -1.897 0.663
H 2.350 -2.204 2.369
H 0.570 -0.321 -2.850
H -1.085 -0.768 -3.233
H 0.821 -2.267 -1.388
H 0.330 -2.728 -2.999
H -0.909 -4.095 -1.535
H -2.070 -2.928 -2.122
H -0.536 -2.550 0.475
H -1.979 -3.522 0.440
H -2.163 -1.060 1.191
H -3.417 -1.740 0.217
H -2.773 -0.648 -1.746

Rotational constants (GHz): 0.372, 0.154, 0.147